**Bond strengths (computed, gas phase, 298.15 K, ±2 kJ/mol)**

CCc1cccc(C(=O)CS(C)(=O)=O)c1

| bond | radicals formed | bond dissociation enthalpy (kJ/mol) |
| --- | --- | --- |
| C-S | [CH2]C(=O)c1cccc(CC)c1 + C[S](=O)=O | 273.8 |
| C-S | CCc1cccc(C(=O)C[S](=O)=O)c1 + [CH3] | 310.4 |
| C-C | [CH3] + [CH2]c1cccc(C(=O)CS(C)(=O)=O)c1 | 327.6 |
| C-C | CCc1cccc([C]=O)c1 + [CH2]S(C)(=O)=O | 359.6 |
| C-H | C[CH]c1cccc(C(=O)CS(C)(=O)=O)c1 + [H] | 366.3 |
| C-H | CCc1cccc(C(=O)[CH]S(C)(=O)=O)c1 + [H] | 414.7 |
| C-C | CCc1c[c]ccc1 + CS(=O)(=O)C[C]=O | 424.2 |
| C-H | [CH2]Cc1cccc(C(=O)CS(C)(=O)=O)c1 + [H] | 427.1 |
| C-C | [CH2]C + CS(=O)(=O)CC(=O)c1c[c]ccc1 | 431.5 |
| C-H | [CH2]S(=O)(=O)CC(=O)c1cccc(CC)c1 + [H] | 438.6 |
| C-H | CCc1[c]c(C(=O)CS(C)(=O)=O)ccc1 + [H] | 467.8 |
| C-H | CCc1cc[c]c(C(=O)CS(C)(=O)=O)c1 + [H] | 471.3 |
| C-H | CCc1[c]ccc(C(=O)CS(C)(=O)=O)c1 + [H] | 471.8 |
| C-H | CCc1c[c]cc(C(=O)CS(C)(=O)=O)c1 + [H] | 471.9 |

CCc1cccc(C(=O)CSC)c1

| bond | radicals formed | bond dissociation enthalpy (kJ/mol) |
| --- | --- | --- |
| C-S | [CH2]C(=O)c1cccc(CC)c1 + C[S] | 282.8 |
| C-S | CCc1cccc(C(=O)C[S])c1 + [CH3] | 314.9 |
| C-C | CCc1cccc([C]=O)c1 + [CH2]SC | 319.8 |
| C-C | [CH3] + [CH2]c1cccc(C(=O)CSC)c1 | 326.5 |
| C-H | CCc1cccc(C(=O)[CH]SC)c1 + [H] | 352.5 |
| C-H | C[CH]c1cccc(C(=O)CSC)c1 + [H] | 366.3 |
| C-H | [CH2]SCC(=O)c1cccc(CC)c1 + [H] | 395.2 |
| C-C | CCc1c[c]ccc1 + CSC[C]=O | 412.1 |
| C-H | [CH2]Cc1cccc(C(=O)CSC)c1 + [H] | 426.3 |
| C-C | [CH2]C + CSCC(=O)c1c[c]ccc1 | 428.9 |
| C-H | CCc1[c]c(C(=O)CSC)ccc1 + [H] | 465.4 |
| C-H | CCc1cc[c]c(C(=O)CSC)c1 + [H] | 467.8 |
| C-H | CCc1c[c]cc(C(=O)CSC)c1 + [H] | 470.9 |
| C-H | CCc1[c]ccc(C(=O)CSC)c1 + [H] | 471.3 |